Calculated bonds broken and formed (isolated molecules, 298.15 K, bond dissociation enthalpies in kcal/mol, ±0.5 kcal/mol):

N#Cc1ccncn1 + [H][H] (hydrogen) → c1cncnc1 (pyrimidine) + C#N (hydrogen cyanide)
Broken: C-C in N#Cc1ccncn1 123.3, H-H in [H][H] (hydrogen) 104.1
Formed: C-H in c1cncnc1 (pyrimidine) 106.6, C-H in C#N (hydrogen cyanide) 126.3
ΔH = 227.4 - 232.9 = -5.5 kcal/mol